Conformers, computed (isolated molecules, atoms numbered as in the SMILES, hydrogens last, ±0.4 kJ/mol):

**NC(=O)CC(=O)OC(=O)CO**

conformer,shape,ΔE (kJ/mol)
1,H12-N1-C2-O3 173°; N1-C2-C4-C5 177°; C2-C4-C5-O6 130°; C4-C5-O7-C8 -17°; C5-O7-C8-O9 -27°; hydrogen bond O11-H···O9 2.16 Å,0.00
2,H12-N1-C2-O3 0°; N1-C2-C4-C5 130°; C2-C4-C5-O6 -123°; C4-C5-O7-C8 36°; C5-O7-C8-O9 31°; hydrogen bond O11-H···O3 2.04 Å,0.06
3,H12-N1-C2-O3 -169°; N1-C2-C4-C5 -37°; C2-C4-C5-O6 36°; C4-C5-O7-C8 -46°; C5-O7-C8-O9 -10°; hydrogen bond N1-H···O6 2.05 Å; hydrogen bond O11-H···O9 2.13 Å,1.25
4,H12-N1-C2-O3 5°; N1-C2-C4-C5 22°; C2-C4-C5-O6 -17°; C4-C5-O7-C8 -179°; C5-O7-C8-O9 -173°; hydrogen bond N1-H···O6 2.01 Å; hydrogen bond O11-H···O9 2.06 Å,2.56
5,H12-N1-C2-O3 -179°; N1-C2-C4-C5 -65°; C2-C4-C5-O6 -46°; C4-C5-O7-C8 -68°; C5-O7-C8-O9 -3°; hydrogen bond N1-H···O9 2.11 Å; hydrogen bond O11-H···O9 2.12 Å,3.09

**CS(=O)(=O)[C@H]1C[C@]2(CO)CCCC[C@H]12**

conformer,shape,ΔE (kJ/mol)
1,C1-S2-C5-C6 72°; C6-C7-C8-O9 -68°; C7-C8-O9-H23 69°,0.00
2,C1-S2-C5-C6 -167°; C6-C7-C8-O9 64°; C7-C8-O9-H23 -60°,0.48
3,C1-S2-C5-C6 72°; C6-C7-C8-O9 171°; C7-C8-O9-H23 -176°,0.89
4,C1-S2-C5-C6 -56°; C6-C7-C8-O9 55°; C7-C8-O9-H23 -178°,1.16
5,C1-S2-C5-C6 -174°; C6-C7-C8-O9 -68°; C7-C8-O9-H23 173°,2.55

**CS(=O)(=O)[C@H]1C[C@]2(CO)CCCC[C@@H]12**

conformer,shape,ΔE (kJ/mol)
1,C1-S2-C5-C6 112°; C6-C7-C8-O9 -46°; C7-C8-O9-H23 92°; C6 on C7 equatorial; C8 on C7 axial; C5 on C14 equatorial; hydrogen bond O9-H···O3 2.10 Å,0.00
2,C1-S2-C5-C6 165°; C6-C7-C8-O9 141°; C7-C8-O9-H23 -91°; C6 on C7 equatorial; C8 on C7 axial; C5 on C14 equatorial; hydrogen bond O9-H···O4 2.02 Å,3.61
3,C1-S2-C5-C6 172°; C6-C7-C8-O9 -71°; C7-C8-O9-H23 -69°; C6 on C7 equatorial; C8 on C7 axial; C5 on C14 equatorial,8.50
4,C1-S2-C5-C6 98°; C6-C7-C8-O9 -40°; C7-C8-O9-H23 91°; hydrogen bond O9-H···O3 2.05 Å,13.59

**CS(=O)(=O)[C@H]1C[C@@]2(CO)CCCC[C@H]12**

conformer,shape,ΔE (kJ/mol)
1,C1-S2-C5-C6 72°; C6-C7-C8-O9 68°; C7-C8-O9-H23 65°; C6 on C7 equatorial; C8 on C7 axial; C5 on C14 equatorial,0.00
2,C1-S2-C5-C6 75°; C6-C7-C8-O9 -44°; C7-C8-O9-H23 179°; C6 on C7 equatorial; C8 on C7 axial; C5 on C14 equatorial,1.32
3,C1-S2-C5-C6 -169°; C6-C7-C8-O9 73°; C7-C8-O9-H23 -180°; C6 on C7 equatorial; C8 on C7 axial; C5 on C14 equatorial,1.53
4,C1-S2-C5-C6 -172°; C6-C7-C8-O9 -48°; C7-C8-O9-H23 175°; C6 on C7 equatorial; C8 on C7 axial; C5 on C14 equatorial,1.82

**CC(=O)CC(=O)OCC=O**

conformer,shape,ΔE (kJ/mol)
1,C1-C2-C4-C5 -42°; C2-C4-C5-O6 93°; C4-C5-O7-C8 175°; C5-O7-C8-C9 -76°; O7-C8-C9-O10 1°,0.00
2,C1-C2-C4-C5 -41°; C2-C4-C5-O6 -46°; C4-C5-O7-C8 -175°; C5-O7-C8-C9 75°; O7-C8-C9-O10 0°,2.85
3,C1-C2-C4-C5 62°; C2-C4-C5-O6 6°; C4-C5-O7-C8 174°; C5-O7-C8-C9 -74°; O7-C8-C9-O10 1°,3.00
4,C1-C2-C4-C5 175°; C2-C4-C5-O6 100°; C4-C5-O7-C8 -180°; C5-O7-C8-C9 76°; O7-C8-C9-O10 2°,3.73
5,C1-C2-C4-C5 -74°; C2-C4-C5-O6 49°; C4-C5-O7-C8 -173°; C5-O7-C8-C9 75°; O7-C8-C9-O10 -1°,3.92

**CCc1nc2c([C@H](O)c3nc(CNO)ns3)n[nH]c2nc1NO**

conformer,shape,ΔE (kJ/mol)
1,C1-C2-C3-N4 -97°; C5-C6-C7-O8 -173°; C6-C7-O8-H30 -4°; C6-C7-C9-N10 -71°; N10-C11-C12-N13 42°; hydrogen bond O8-H···N17 2.02 Å; hydrogen bond O23-H···N20 1.93 Å,0.00
2,C1-C2-C3-N4 -98°; C5-C6-C7-O8 -162°; C6-C7-O8-H30 -21°; C6-C7-C9-N10 -50°; N10-C11-C12-N13 -44°; hydrogen bond O8-H···N17 2.13 Å; hydrogen bond O23-H···N20 1.92 Å,3.85
3,C1-C2-C3-N4 -100°; C5-C6-C7-O8 44°; C6-C7-O8-H30 -46°; C6-C7-C9-N10 -47°; N10-C11-C12-N13 -144°; hydrogen bond O23-H···N20 1.92 Å,7.58
4,C1-C2-C3-N4 -99°; C5-C6-C7-O8 83°; C6-C7-O8-H30 56°; C6-C7-C9-N10 -59°; N10-C11-C12-N13 -49°; hydrogen bond O23-H···N20 1.92 Å,10.27
5,C1-C2-C3-N4 -95°; C5-C6-C7-O8 41°; C6-C7-O8-H30 -51°; C6-C7-C9-N10 -151°; N10-C11-C12-N13 152°; hydrogen bond O23-H···N20 1.93 Å,15.83